## Calculated bond lengths and angles (isolated molecules, atoms numbered as in the SMILES, hydrogens last)

### COC(=O)c1ccc(/C=C/c2cnc3ccccc3n2)cc1

bond	length (Å)
C1-O2	1.431
O2-C3	1.343
C3=O4	1.207
C3-C5	1.485
C5:C6	1.397
C6:C7	1.384
C7:C8	1.401
C8-C9	1.461
C9=C10	1.343
C10-C11	1.463
C11:C12	1.427
C12:N13	1.307
N13:C14	1.363
C14:C15	1.412
C15:C16	1.371
C16:C17	1.415
C17:C18	1.370
C18:C19	1.416
C19:N20	1.357
C8:C21	1.399
C21:C22	1.387
C22:C5	1.392
N20:C11	1.318
C19:C14	1.416

angle	value (degrees)
C1-O2-C3	114.2
O2-C3-O4	123.2
O2-C3-C5	112.4
O4-C3-C5	124.3
C3-C5-C6	122.2
C3-C5-C22	118.1
C6-C5-C22	119.7
C5-C6-C7	120.1
C6-C7-C8	120.8
C7-C8-C9	123.1
C7-C8-C21	118.4
C9-C8-C21	118.5
C8-C9-C10	126.3
C9-C10-C11	123.1

### C=C(C)[C@@H]1CC[C@@H](c2ccncc2)CC1

bond	length (Å)
C1=C2	1.335
C2-C3	1.502
C2-C4	1.508
C4-C5	1.532
C5-C6	1.524
C6-C7	1.531
C7-C8	1.505
C8:C9	1.395
C9:C10	1.388
C10:N11	1.337
N11:C12	1.334
C12:C13	1.391
C7-C14	1.531
C14-C15	1.524
C15-C4	1.532
C13:C8	1.391

angle	value (degrees)
C1-C2-C3	121.1
C1-C2-C4	120.8
C3-C2-C4	118.1
C2-C4-C5	112.4
C2-C4-C15	112.4
C5-C4-C15	109.6
C4-C5-C6	111.3
C5-C6-C7	111.2
C6-C7-C8	111.8
C6-C7-C14	110.0
C8-C7-C14	111.9
C7-C8-C9	121.9
C7-C8-C13	121.4
C9-C8-C13	116.7

### CCc1snnc1C(N)=O

bond	length (Å)
C1-C2	1.528
C2-C3	1.497
C3:S4	1.691
S4:N5	1.683
N5:N6	1.285
N6:C7	1.366
C7-C8	1.488
C8-N9	1.350
C8=O10	1.219
C7:C3	1.377

angle	value (degrees)
C1-C2-C3	111.4
C2-C3-S4	123.9
C2-C3-C7	129.9
S4-C3-C7	106.2
C3-S4-N5	94.2
S4-N5-N6	110.5
N5-N6-C7	114.4
N6-C7-C8	119.5
N6-C7-C3	114.6
C8-C7-C3	125.9
C7-C8-N9	114.1
C7-C8-O10	121.8
N9-C8-O10	124.1

### CSc1cccnc1NC(C)=O

bond	length (Å)
C1-S2	1.810
S2-C3	1.767
C3:C4	1.385
C4:C5	1.392
C5:C6	1.383
C6:N7	1.337
N7:C8	1.328
C8-N9	1.384
N9-C10	1.390
C10-C11	1.499
C10=O12	1.214
C8:C3	1.417

angle	value (degrees)
C1-S2-C3	99.7
S2-C3-C4	120.4
S2-C3-C8	121.8
C4-C3-C8	117.8
C3-C4-C5	119.8
C4-C5-C6	117.7
C5-C6-N7	124.0
C6-N7-C8	118.2
N7-C8-N9	119.4
N7-C8-C3	122.6
N9-C8-C3	118.0
C8-N9-C10	132.6
N9-C10-C11	119.8
N9-C10-O12	117.7